# Electron affinities of radicals (calculated, gas phase, 298.15 K, from a machine-learned potential, ±0.5 kcal/mol)

radical: anion, electron affinity (kcal/mol)
COc1ccc(C[NH])o1: COc1ccc(C[NH-])o1, 22.1